## Conformers, calculated (isolated molecules, atoms numbered as in the SMILES, hydrogens last, ±0.1 kcal/mol)

### C=Cn1cnnc1O[C@H](O)n1ncc2c1C[C@H](SC)[C@@H]2NN

conformer: shape, ΔE (kcal/mol)
- 1: C1-C2-N3-C4 178°; N6-C7-O8-C9 7°; C7-O8-C9-O10 -164°; O8-C9-O10-H28 -85°; O8-C9-N11-N12 78°; hydrogen bond O10-H···N12 2.11 Å, 0.00
- 2: C1-C2-N3-C4 2°; N6-C7-O8-C9 8°; C7-O8-C9-O10 -166°; O8-C9-O10-H28 -81°; O8-C9-N11-N12 73°; hydrogen bond O10-H···N12 2.19 Å, 0.78
- 3: C1-C2-N3-C4 -178°; N6-C7-O8-C9 12°; C7-O8-C9-O10 -64°; O8-C9-O10-H28 65°; O8-C9-N11-N12 -89°; hydrogen bond O10-H···N6 1.98 Å, 1.61
- 4: C1-C2-N3-C4 -179°; N6-C7-O8-C9 10°; C7-O8-C9-O10 -63°; O8-C9-O10-H28 66°; O8-C9-N11-N12 -93°; hydrogen bond O10-H···N6 1.99 Å, 1.74

### C=Cn1cnnc1O[C@H](O)n1ncc2c1C[C@@H](SC)[C@H]2NN

- 1: C1-C2-N3-C4 -2°; N6-C7-O8-C9 4°; C7-O8-C9-O10 -161°; O8-C9-O10-H28 -83°; O8-C9-N11-N12 75°; hydrogen bond O10-H···N12 2.15 Å, 0.00
- 2: C1-C2-N3-C4 2°; N6-C7-O8-C9 13°; C7-O8-C9-O10 -64°; O8-C9-O10-H28 66°; O8-C9-N11-N12 -99°; hydrogen bond O10-H···N6 1.99 Å, 0.21
- 3: C1-C2-N3-C4 -176°; N6-C7-O8-C9 13°; C7-O8-C9-O10 -65°; O8-C9-O10-H28 66°; O8-C9-N11-N12 -88°; hydrogen bond O10-H···N6 1.99 Å, 1.51
- 4: C1-C2-N3-C4 2°; N6-C7-O8-C9 7°; C7-O8-C9-O10 -166°; O8-C9-O10-H28 -82°; O8-C9-N11-N12 75°; hydrogen bond O10-H···N12 2.17 Å, 2.37
- 5: C1-C2-N3-C4 7°; N6-C7-O8-C9 10°; C7-O8-C9-O10 -164°; O8-C9-O10-H28 -83°; O8-C9-N11-N12 77°; hydrogen bond O10-H···N12 2.13 Å, 2.87

### C=Cn1cnnc1Oc1cncnc1Br

- 1: C1-C2-N3-C4 -1°; N6-C7-O8-C9 0°; C7-O8-C9-C10 0°, 0.00
- 2: C1-C2-N3-C4 8°; N6-C7-O8-C9 21°; C7-O8-C9-C10 -107°, 0.12
- 3: C1-C2-N3-C4 174°; N6-C7-O8-C9 -16°; C7-O8-C9-C10 103°, 0.65
- 4: C1-C2-N3-C4 173°; N6-C7-O8-C9 -3°; C7-O8-C9-C10 42°, 0.75

### C=Cn1nc(Br)nc1N

- 1: C1-C2-N3-N4 8°; N7-C8-N9-H13 -137°, 0.00
- 2: C1-C2-N3-N4 158°; N7-C8-N9-H13 146°, 0.42

### C=Cn1nc(C(N)=O)nc1[C@H](C)CC(=O)N[Si](C)(C)C

- 1: C1-C2-N3-N4 1°; N4-C5-C6-N7 179°; C5-C6-N7-H24 -178°; N9-C10-C11-C12 24°; C10-C11-C13-C14 -163°, 0.00
- 2: C1-C2-N3-N4 -2°; N4-C5-C6-N7 -2°; C5-C6-N7-H24 179°; N9-C10-C11-C12 99°; C10-C11-C13-C14 -168°, 0.35
- 3: C1-C2-N3-N4 1°; N4-C5-C6-N7 1°; C5-C6-N7-H24 1°; N9-C10-C11-C12 26°; C10-C11-C13-C14 -165°, 0.83
- 4: C1-C2-N3-N4 1°; N4-C5-C6-N7 -178°; C5-C6-N7-H24 -5°; N9-C10-C11-C12 32°; C10-C11-C13-C14 75°; hydrogen bond N16-H···N9 2.06 Å, 1.17
- 5: C1-C2-N3-N4 174°; N4-C5-C6-N7 0°; C5-C6-N7-H24 179°; N9-C10-C11-C12 24°; C10-C11-C13-C14 -161°, 1.63

### C=Cn1nc([C@H](N)OC(C)C)nc1C[C@H](N)O

- 1: C1-C2-N3-N4 0°; N4-C5-C6-N7 -132°; C5-C6-N7-H22 -58°; C5-C6-O8-C9 -66°; C6-O8-C9-C10 -75°, 0.00
- 2: C1-C2-N3-N4 153°; N4-C5-C6-N7 -129°; C5-C6-N7-H22 75°; C5-C6-O8-C9 -166°; C6-O8-C9-C10 83°; hydrogen bond O17-H···N12 2.08 Å, 0.21
- 3: C1-C2-N3-N4 -1°; N4-C5-C6-N7 -144°; C5-C6-N7-H22 -53°; C5-C6-O8-C9 39°; C6-O8-C9-C10 72°; hydrogen bond O17-H···N12 2.03 Å, 0.41
- 4: C1-C2-N3-N4 179°; N4-C5-C6-N7 -132°; C5-C6-N7-H22 -56°; C5-C6-O8-C9 -103°; C6-O8-C9-C10 73°, 2.67
- 5: C1-C2-N3-N4 -3°; N4-C5-C6-N7 -135°; C5-C6-N7-H22 75°; C5-C6-O8-C9 -165°; C6-O8-C9-C10 -152°, 2.85